Calculated proton affinities (gas phase, 298.15 K, from a machine-learned potential, ±0.5 kcal/mol)

**ON=Cc1nncs1**

ion formed: atom | proton affinity (kcal/mol)
- ON=Cc1n[nH+]cs1: N | 211.9
- ON=Cc1[nH+]ncs1: N | 211.5
- O[NH+]=Cc1nncs1: N | 203.9

**ON=Cc1nnn[nH]1**

- ON=Cc1[nH]nn[nH+]1: N | 203.7
- ON=Cc1n[nH+]n[nH]1: N | 203.4
- O[NH+]=Cc1nnn[nH]1: N | 193.1
- ON=Cc1nn[nH+][nH]1: N | 189.2

**ON=Cc1nnon1**

- O[NH+]=Cc1nnon1: N | 188.9
- ON=Cc1non[nH+]1: N | 182.2
- ON=Cc1nno[nH+]1: N | 179.9
- ON=Cc1n[nH+]on1: N | 169.0
- [OH2+]N=Cc1nnon1: O | 168.6